Conformers, calculated (isolated molecules, atoms numbered as in the SMILES, hydrogens last, ±0.1 kcal/mol)

NC(=O)[C@@H]1CN[C@@]2(Br)OC[C@H](S(N)(=O)=O)c3csnc3[C@H]12:

| conformer | shape | energy above the lowest (kcal/mol) |
| --- | --- | --- |
| 1 | H22-N1-C2-O3 -17°; N1-C2-C4-C5 47°; C10-C11-S12-N13 63°; C11-S12-N13-H31 113° | 0.00 |
| 2 | H22-N1-C2-O3 169°; N1-C2-C4-C5 178°; C10-C11-S12-N13 -75°; C11-S12-N13-H31 58°; hydrogen bond N1-H···N19 1.91 Å | 0.12 |
| 3 | H22-N1-C2-O3 165°; N1-C2-C4-C5 -177°; C10-C11-S12-N13 62°; C11-S12-N13-H31 -120°; hydrogen bond N1-H···N19 1.92 Å | 0.55 |
| 4 | H22-N1-C2-O3 -160°; N1-C2-C4-C5 48°; C10-C11-S12-N13 -56°; C11-S12-N13-H31 117° | 0.78 |

NC(=O)[C@@H]1CN[C@]2(Br)OC[C@@H](S(N)(=O)=O)c3csnc3[C@@H]12:

| conformer | shape | energy above the lowest (kcal/mol) |
| --- | --- | --- |
| 1 | H22-N1-C2-O3 5°; N1-C2-C4-C5 -164°; C10-C11-S12-N13 73°; C11-S12-N13-H31 -61°; hydrogen bond N1-H···N19 2.16 Å | 0.00 |
| 2 | H22-N1-C2-O3 6°; N1-C2-C4-C5 -163°; C10-C11-S12-N13 -63°; C11-S12-N13-H31 120°; hydrogen bond N1-H···N19 2.18 Å | 0.11 |
| 3 | H22-N1-C2-O3 172°; N1-C2-C4-C5 -163°; C10-C11-S12-N13 -170°; C11-S12-N13-H31 114°; hydrogen bond N1-H···N19 2.19 Å | 0.91 |
| 4 | H22-N1-C2-O3 5°; N1-C2-C4-C5 -164°; C10-C11-S12-N13 56°; C11-S12-N13-H31 -114°; hydrogen bond N1-H···N19 2.16 Å | 1.08 |